## Computed reaction energies (isolated molecules, 298.15 K, from a machine-learned potential, ±3 kJ/mol)

reaction	reaction enthalpy (kJ/mol)	ΔG (kJ/mol)
CS(=O)(=O)CC(=O)CCO + methane, C -> 1-propanol, CCCO + CS(=O)(=O)CC=O	56.4	39.6
CS(=O)(=O)CC(=O)CCO + water, O -> CS(=O)(=O)CC(O)(O)CCO	-33.8	15.2
CS(=O)(=O)CC(=O)CCc1ccccc1 + methanol, CO -> COC(O)(CCc1ccccc1)CS(C)(=O)=O	-39.7	17.4
CS(=O)(=O)CC(=O)CCc1ccccc1 + methane, C -> CCCc1ccccc1 + CS(=O)(=O)CC=O	57.1	39.2
CS(=O)(=O)CC(=O)COO + hydrogen cyanide, C#N -> CS(=O)(=O)CC(O)(C#N)COO	-38.7	5.9
CS(=O)(=O)CC(=O)COO + hydrogen, [H][H] -> CS(=O)(=O)CC(=O)CO + water, O	-320.3	-331.4
CS(=O)(=O)CC(=O)CO[N+](=O)[O-] + hydroxylamine, NO -> CS(=O)(=O)CC(CO[N+](=O)[O-])=NO + water, O	-51.6	-44.3
CS(=O)(=O)CC(=O)CO[N+](=O)[O-] + water, O -> CS(=O)(=O)CC(O)(O)CO[N+](=O)[O-]	-39.9	11.2
CS(=O)(=O)CC(=O)CS(C)(=O)=O + hydrogen, [H][H] -> CS(=O)(=O)CC(O)CS(C)(=O)=O	-80.9	-43.4
CS(=O)(=O)CC(=O)CS(C)(=O)=O + methane, C -> CCS(C)(=O)=O + CS(=O)(=O)CC=O	36.3	21.2
CS(=O)(=O)CC(=O)Cc1ccccc1 + water, O -> CS(=O)(=O)CC(O)(O)Cc1ccccc1	-39.7	12.2
CS(=O)(=O)CC(=O)Cc1ccccc1 + hydroxylamine, NO -> CS(=O)(=O)CC(Cc1ccccc1)=NO + water, O	-53.3	-44.8
CS(=O)(=O)OCC(=O)CCc1ccccc1 + methane, C -> CCCc1ccccc1 + CS(=O)(=O)OCC=O	45.9	33.5
CS(=O)(=O)OCC(=O)CCc1ccccc1 + chlorine, ClCl -> CS(=O)(=O)OCC(=O)CCc1cccc(Cl)c1 + hydrogen chloride, Cl	-125.5	-118.6
CS(=O)CC(=O)CCC#N + methane, C -> CC(=O)CS(C)=O + CCC#N	10.6	-0.8
CS(=O)CC(=O)CCC#N + water, O -> CS(=O)CC(O)(O)CCC#N	-37.0	13.2
CSCC(=O)CC(=O)O + hydrogen cyanide, C#N -> CSCC(O)(C#N)CC(=O)O	-46.3	3.7
CSCC(=O)CC(=O)O + hydrogen, [H][H] -> CSCC(O)CC(=O)O	-73.6	-34.2
CSCC(=O)CC(C)(C)C + methane, C -> ethane, CC + CSCC(=O)CC(C)C	16.5	10.1
CSCC(=O)CC(C)(C)C + chlorine, ClCl -> CC(C)(C)CC(=O)CSCCl + hydrogen chloride, Cl	-113.6	-109.0
CSCC(=O)CC(N)=O + methylamine, CN -> CN=C(CSC)CC(N)=O + water, O	-8.4	-1.4
CSCC(=O)CC(N)=O + water, O -> CSCC(=O)CC(=O)O + ammonia, N	11.5	10.2
CSCC(=O)CC1CC1 + chlorine, ClCl -> CSCC(=O)CC1(Cl)CC1 + hydrogen chloride, Cl	-121.9	-118.4
CSCC(=O)CC1CC1 + methane, C -> (2-oxopropyl)cyclopropane, CC(=O)CC1CC1 + dimethyl sulfide, CSC	16.3	5.7